## Computed enthalpies of isomers (isolated molecules, 298.15 K)

### C9H11ClFN3O2 (±1.1 kJ/mol)

{"isomer": "NC[C@H](CO/C=N\\O)c1ncc(Cl)cc1F", "enthalpy_above_the_lowest_of_these_kj_per_mol": 8}
{"isomer": "NC[C@H](CO/C=N/O)c1ncc(Cl)cc1F", "enthalpy_above_the_lowest_of_these_kj_per_mol": 0}

### C7H7ClO2 (±1.9 kJ/mol)

{"isomer": "OOCc1ccc(Cl)cc1", "enthalpy_above_the_lowest_of_these_kj_per_mol": 190}
{"isomer": "C#CC/C(O)=C/C(=O)CCl", "enthalpy_above_the_lowest_of_these_kj_per_mol": 110}
{"isomer": "CC#CCC(=O)/C=C(\\O)Cl", "enthalpy_above_the_lowest_of_these_kj_per_mol": 95}
{"isomer": "C=C/C=C(/C=O)C(=O)CCl", "enthalpy_above_the_lowest_of_these_kj_per_mol": 65}
{"isomer": "CC(=O)Cc1ccc(Cl)o1", "enthalpy_above_the_lowest_of_these_kj_per_mol": 0}

### C9H16OS (±0.9 kJ/mol)

{"isomer": "CO[C@H]1CC[C@@H]2SCC[C@@H]2C1", "enthalpy_above_the_lowest_of_these_kj_per_mol": 3}
{"isomer": "CO[C@H]1CC[C@@H]2SCC[C@H]2C1", "enthalpy_above_the_lowest_of_these_kj_per_mol": 1}
{"isomer": "CO[C@H]1CC[C@H]2SCC[C@@H]2C1", "enthalpy_above_the_lowest_of_these_kj_per_mol": 1}
{"isomer": "CO[C@H]1CC[C@H]2SCC[C@H]2C1", "enthalpy_above_the_lowest_of_these_kj_per_mol": 0}

### C6H10N4S (±2 kJ/mol)

{"isomer": "NN[C@H]1CCc2n[nH]cc2S1", "enthalpy_above_the_lowest_of_these_kj_per_mol": 13}
{"isomer": "CCSc1nnnc(N)c1C", "enthalpy_above_the_lowest_of_these_kj_per_mol": 0}

### C5H8O3 (±1.5 kJ/mol)

{"isomer": "C=CCCC(=O)OO", "enthalpy_above_the_lowest_of_these_kj_per_mol": 315}
{"isomer": "CC(=O)CO/C=C\\O", "enthalpy_above_the_lowest_of_these_kj_per_mol": 172}
{"isomer": "CC(=O)O[C@H]1C[C@@H]1O", "enthalpy_above_the_lowest_of_these_kj_per_mol": 139}
{"isomer": "CCC(=O)[C@H](O)C=O", "enthalpy_above_the_lowest_of_these_kj_per_mol": 97}
{"isomer": "CC(=O)O[C@H](C)C=O", "enthalpy_above_the_lowest_of_these_kj_per_mol": 51}
{"isomer": "CO[C@H]1CCC(=O)O1", "enthalpy_above_the_lowest_of_these_kj_per_mol": 51}
{"isomer": "CCC(=O)CC(=O)O", "enthalpy_above_the_lowest_of_these_kj_per_mol": 2}
{"isomer": "CC(=O)[C@H](C)C(=O)O", "enthalpy_above_the_lowest_of_these_kj_per_mol": 0}

### C14H13NO (±3 kJ/mol)

{"isomer": "C#CCc1ccc(-c2ccc(OC)cc2)[nH]1", "enthalpy_above_the_lowest_of_these_kj_per_mol": 288}
{"isomer": "Nc1ccc(/C=C/C=C/c2ccco2)cc1", "enthalpy_above_the_lowest_of_these_kj_per_mol": 188}
{"isomer": "C=Cc1cccnc1-c1ccc(OC)cc1", "enthalpy_above_the_lowest_of_these_kj_per_mol": 171}
{"isomer": "Nc1ccc([C@H](C=O)c2ccccc2)cc1", "enthalpy_above_the_lowest_of_these_kj_per_mol": 91}
{"isomer": "NCC(=O)c1cccc(-c2ccccc2)c1", "enthalpy_above_the_lowest_of_these_kj_per_mol": 68}
{"isomer": "Cc1c(C(N)=O)cccc1-c1ccccc1", "enthalpy_above_the_lowest_of_these_kj_per_mol": 0}

### C6H7NO3S (±2 kJ/mol)

{"isomer": "CS(=O)(=O)/C=C\\[C@H](C#N)C=O", "enthalpy_above_the_lowest_of_these_kj_per_mol": 44}
{"isomer": "C[S@](=O)/C=C/C(=O)OCC#N", "enthalpy_above_the_lowest_of_these_kj_per_mol": 37}
{"isomer": "C[S@](=O)CC(=O)C(=O)CC#N", "enthalpy_above_the_lowest_of_these_kj_per_mol": 17}
{"isomer": "CS(=O)(=O)CC(=O)/C=C/C#N", "enthalpy_above_the_lowest_of_these_kj_per_mol": 0}

### C6H9ClOS (±0.8 kJ/mol)

{"isomer": "CSC/C=C\\C(=O)CCl", "enthalpy_above_the_lowest_of_these_kj_per_mol": 5}
{"isomer": "CSC/C=C/C(=O)CCl", "enthalpy_above_the_lowest_of_these_kj_per_mol": 0}